Enthalpies of isomers (calculated, gas phase, 298.15 K):

C15H13N (±0.011 eV)

| isomer | enthalpy above the lowest of these (eV) |
| --- | --- |
| C#CC/C(=C/c1ccc(C#N)cc1)C1CC1 | 0.000 |
| C#CC/C(=C\c1ccc(C#N)cc1)C1CC1 | 0.000 |

C11H13NO (±0.02 eV)

| isomer | enthalpy above the lowest of these (eV) |
| --- | --- |
| C=CC[C@@H]1N[C@H]1Oc1ccccc1 | 1.369 |
| CC(=O)C[C@@H]1CN1c1ccccc1 | 0.433 |
| CC(=O)N1C[C@@H]1c1ccc(C)cc1 | 0.000 |
| C=C(C)[C@@H]1N[C@H]1Oc1ccccc1 | 1.185 |
| COc1ccc(N2C=CCC2)cc1 | 0.569 |
| CC(=O)N1C[C@@H]1Cc1ccccc1 | 0.068 |

C14H23N5O3S (±0.014 eV)

| isomer | enthalpy above the lowest of these (eV) |
| --- | --- |
| CCO[C@@H]1COC[C@@](C)(/N=C\c2nc(N)n[nH]2)[C@H](SC(C)=O)C1 | 0.233 |
| CCO[C@@H]1COC[C@@](C)(/N=C\c2nc(N)n[nH]2)[C@@H](SC(C)=O)C1 | 0.326 |
| CCO[C@@H]1COC[C@@](C)(/N=C/c2nc(N)n[nH]2)[C@H](SC(C)=O)C1 | 0.013 |
| CCO[C@@H]1COC[C@](C)(/N=C/c2nc(N)n[nH]2)[C@@H](SC(C)=O)C1 | 0.000 |

C7H10BrNS (±0.02 eV)

| isomer | enthalpy above the lowest of these (eV) |
| --- | --- |
| CC(C)(C)c1cnc(Br)s1 | 0.219 |
| CC(C)(C)c1csc(Br)n1 | 0.133 |
| CC(C)(CBr)c1nccs1 | 0.000 |

C5H11BO5S (±0.02 eV)

| isomer | enthalpy above the lowest of these (eV) |
| --- | --- |
| CS(=O)(=O)[C@@H](CC=O)CB(O)O | 0.037 |
| CC(=O)O[C@@H](C[S@@](C)=O)B(O)O | 0.000 |

C15H20ClFN2O3SSi (±0.015 eV)

| isomer | enthalpy above the lowest of these (eV) |
| --- | --- |
| C=CCSc1c([Si@@](C)(CC=O)[C@@H](F)OC)nc(Cl)c(C(C)=O)c1N | 0.036 |
| C=CCSc1c([Si@@](C)(CC=O)[C@H](F)OC)nc(Cl)c(C(C)=O)c1N | 0.000 |